Computed geometry and vibrations (isolated molecules, Å, at the energy minimum)

**CC(C)/C(=C\C#N)C1CC1, C9H13N**

Vibrational wavenumbers, cm⁻¹: 42, 48, 112, 129, 188, 208, 230, 254, 284, 320, 324, 441, 511, 523, 576, 672, 725, 788, 827, 847, 886, 922, 934, 939, 978, 1003, 1052, 1060, 1088, 1123, 1134, 1138, 1198, 1204, 1218, 1253, 1322, 1353, 1388, 1403, 1423, 1434, 1474, 1493, 1498, 1510, 1516, 1518, 1673, 2268, 3035, 3038, 3063, 3110, 3118, 3119, 3122, 3147, 3158, 3167, 3204, 3237, 3250
Zero-point energy: 124.7 kcal/mol
Entropy at 298.15 K (vibrations below 60 cm^-1 counted as 60): 430.4 J/(mol K)
Rotational constants (GHz): 1.574, 1.047, 0.760

23
C9H13N
H -0.033 -2.496 -0.854
C -0.195 0.528 -2.284
H -1.553 0.789 -0.579
C 0.010 -0.573 0.041
H -2.205 -0.338 -2.658
H -1.136 -0.335 2.511
H 1.503 2.143 1.561
C 1.200 -2.521 0.885
C -0.686 0.585 2.139
H -0.468 1.494 -2.680
C 1.133 1.575 0.708
H 1.220 -0.288 1.751
C 0.343 -1.873 -0.057
H -0.330 1.161 2.992
H 1.973 1.369 0.045
H 0.422 2.202 0.169
C -1.222 -0.565 -2.275
H -0.884 -1.569 -2.474
H -1.461 1.170 1.643
N 1.891 -3.068 1.638
C 0.477 0.284 1.192
H 0.834 0.237 -2.434
C -0.833 0.089 -0.982

**CC(C)/C(=C\C(F)(F)F)C1CC1, C9H13F3**

Vibrational wavenumbers, cm⁻¹: 30, 46, 69, 106, 132, 180, 194, 231, 252, 269, 291, 320, 399, 435, 457, 524, 564, 590, 668, 700, 737, 787, 820, 846, 864, 904, 934, 936, 944, 978, 1038, 1054, 1086, 1114, 1135, 1138, 1160, 1164, 1199, 1204, 1226, 1263, 1303, 1344, 1352, 1401, 1408, 1422, 1432, 1474, 1494, 1499, 1510, 1517, 1518, 1714, 3037, 3039, 3098, 3112, 3117, 3122, 3126, 3145, 3158, 3167, 3213, 3235, 3249
Zero-point energy: 128.9 kcal/mol
Entropy at 298.15 K (vibrations below 60 cm^-1 counted as 60): 467.0 J/(mol K)
Rotational constants (GHz): 1.199, 0.662, 0.526

25
C9H13F3
H -2.290 0.464 -1.438
C 0.503 -1.316 -0.310
F -2.548 1.322 1.501
C 0.935 -2.500 0.501
H -0.920 -0.019 -2.445
H 0.704 -2.521 1.555
H -1.428 1.664 -2.406
H 2.639 -1.793 -0.752
C -1.309 0.768 -1.798
F -1.880 0.527 3.387
H 2.369 -0.841 0.782
H 0.259 -1.528 -1.343
C -0.358 1.054 -0.634
H 1.468 0.749 -1.776
C -0.235 -0.159 0.263
H 0.893 2.416 -1.741
H -0.786 1.870 -0.056
C 1.006 1.510 -1.147
H 1.686 1.725 -0.323
H 0.904 -3.463 0.016
C -1.460 0.908 2.174
H -0.675 -1.109 2.098
F -0.692 1.996 2.355
C -0.744 -0.214 1.498
C 1.961 -1.509 0.038